## Acidities of NC(CCCO)B(O)O, calculated (isolated molecules, 298.15 K, ±2 kJ/mol)

ion formed: atom | deprotonation enthalpy (kJ/mol)
NC(CCCO)B([O-])O: O | 1478
NC(CCC[O-])B(O)O: O | 1564